Conformers of C=C[C@@H](C[C@H](C=C)C(C)C)SC (calculated, gas phase, atoms numbered as in the SMILES, hydrogens last, from a machine-learned potential, ±0.1 kcal/mol):

conformer  shape                                                                                     energy above the lowest (kcal/mol)
1          C1-C2-C3-C4 128°; C2-C3-C4-C5 -65°; C3-C4-C5-C6 -65°; C4-C5-C6-C7 121°; C4-C5-C8-C9 63°   0.00
2          C1-C2-C3-C4 -18°; C2-C3-C4-C5 -68°; C3-C4-C5-C6 -59°; C4-C5-C6-C7 116°; C4-C5-C8-C9 180°  1.53